Proton affinities, calculated (gas phase, 298.15 K, machine-learned potential, ±0.5 kcal/mol):

COC(=O)C1=CCCC1[N+](=O)[O-]:

ion formed: atom; proton affinity (kcal/mol)
COC(=[OH+])C1=CCCC1[N+](=O)[O-]: O; 207.3

COC(=O)C1C=CCC1:

COC(=[OH+])C1C=CCC1: O; 204.6